## Computed conformers of N#CCOC(=O)[C@@H](N)S (gas phase, atoms numbered as in the SMILES, hydrogens last, machine-learned potential, ±0.004 eV)

| conformer | shape | relative energy (eV) |
| --- | --- | --- |
| 1 | C2-C3-O4-C5 -76°; C3-O4-C5-O6 -4°; O4-C5-C7-N8 145°; C5-C7-N8-H13 48°; C5-C7-S9-H15 -58° | 0.000 |
| 2 | C2-C3-O4-C5 179°; C3-O4-C5-O6 -3°; O4-C5-C7-N8 141°; C5-C7-N8-H13 50°; C5-C7-S9-H15 -59° | 0.009 |
| 3 | C2-C3-O4-C5 79°; C3-O4-C5-O6 -3°; O4-C5-C7-N8 142°; C5-C7-N8-H13 169°; C5-C7-S9-H15 -60° | 0.012 |
| 4 | C2-C3-O4-C5 -178°; C3-O4-C5-O6 -3°; O4-C5-C7-N8 156°; C5-C7-N8-H13 46°; C5-C7-S9-H15 73° | 0.046 |
| 5 | C2-C3-O4-C5 79°; C3-O4-C5-O6 0°; O4-C5-C7-N8 175°; C5-C7-N8-H13 54°; C5-C7-S9-H15 -164° | 0.106 |